Bonds broken and formed (computed, isolated molecules, 298.15 K, bond dissociation enthalpies in kJ/mol, ±2 kJ/mol):

C=Cc1coc(CO)n1 + water, O -> C=Cc1coc(C(O)O)n1 + hydrogen, [H][H]: ΔH 55.4 kJ/mol
  broken: C-H in C=Cc1coc(CO)n1 341.8, O-H in water, O 496.4
  formed: C-O in C=Cc1coc(C(O)O)n1 347.4, H-H in hydrogen, [H][H] 435.4